Reaction thermochemistry (computed, gas phase, 298.15 K, ±0.6 kcal/mol)

| reaction | type | reaction enthalpy (kcal/mol) | ΔG (kcal/mol) |
| --- | --- | --- | --- |
| O=[N+]([O-])c1nccc(O)c1Br + O ⇌ Oc1ccncc1Br + O[N+](=O)[O-] | reverse of the nitration of the aromatic ring with nitric acid | 23.4 | 22.3 |
| Oc1ccnc(Cl)c1Br + Cl ⇌ Oc1ccncc1Br + ClCl | reverse of the chlorination of the aromatic ring | 29.0 | 28.3 |